Electron affinities of radicals, computed (gas phase, 298.15 K, from a machine-learned potential, ±2 kJ/mol)

radical	anion	electron affinity (kJ/mol)
COC(C)=NC[S]	COC(C)=NC[S-]	213
COC(C)=N[CH]S(C)=O	COC(C)=N[CH-]S(C)=O	146
[CH2]S(=O)CN=C(C)OC	[CH2-]S(=O)CN=C(C)OC	170